# Torsional profiles, calculated (gas phase, the rest relaxed at each angle, atoms numbered as in the SMILES, hydrogens last, from a machine-learned potential, ±0.1 kcal/mol)

## C[S@@](=O)c1cnco1

C1-S2-C4-C5 angle (degrees)	energy (kcal/mol)
0	1.1
60	3.4
120	0.2
180	1.9
240	0.0
300	1.9

## O=CC/C=C/Cl

O1-C2-C3-C4 angle (degrees)	energy (kcal/mol)
0	0.0
60	1.2
120	0.1
180	1.1
240	0.1
300	1.2